Electron affinities of radicals, calculated (gas phase, 298.15 K, ±0.5 kcal/mol)

radical,anion,electron affinity (kcal/mol)
[C]#Cc1nc(SC)cs1,[C-]#Cc1nc(SC)cs1,81.1
[CH2]C(=O)OC(N)CC(=C)C,C=C(C)CC(N)OC([CH2-])=O,46.1